Computed bond strengths (gas phase, 298.15 K, ±0.02 eV)

NCNC(=O)c1ccccc1

bond	radicals formed	bond dissociation enthalpy (eV)
C-N	[NH2] + [CH2]NC(=O)c1ccccc1	3.586
C-N	[CH2]N + [NH]C(=O)c1ccccc1	3.944
C-N	[NH]CN + O=[C]c1ccccc1	4.182
C-C	NCN[C]=O + [c]1ccccc1	4.384
N-H	[NH]CNC(=O)c1ccccc1 + [H]	4.417
C-H	N[CH]NC(=O)c1ccccc1 + [H]	4.038
N-H	NC[N]C(=O)c1ccccc1 + [H]	4.624
C-H	NCNC(=O)c1[c]cccc1 + [H]	4.801
C-H	NCNC(=O)c1c[c]ccc1 + [H]	4.894
C-H	NCNC(=O)c1cc[c]cc1 + [H]	4.896

CC#CC1C=CC1

bond	radicals formed	bond dissociation enthalpy (eV)
C-C	[CH3] + [C]#CC1C=CC1	5.429
C-C	[C]#CC + [CH]1C=CC1	4.987
C-H	[CH2]C#CC1C=CC1 + [H]	3.923
C-H	CC#C[C]1C=CC1 + [H]	3.533
C-H	CC#CC1[C]=CC1 + [H]	4.869
C-H	CC#CC1C=[C]C1 + [H]	4.856
C-H	CC#CC1[CH]C=C1 + [H]	3.965

N#CC(O)(CF)CC=O

bond	radicals formed	bond dissociation enthalpy (eV)
C-C	[C]#N + O=CC[C](O)CF	4.718
C-O	N#C[C](CF)CC=O + [OH]	3.772
C-C	N#C[C](O)CC=O + [CH2]F	3.390
C-F	[CH2]C(O)(C#N)CC=O + [F]	4.893
C-C	N#C[C](O)CF + [CH2]C=O	3.137
C-C	[CH2]C(O)(C#N)CF + [CH]=O	3.700
O-H	N#CC([O])(CF)CC=O + [H]	4.854
C-H	N#CC(O)([CH]F)CC=O + [H]	4.423
C-H	N#CC(O)([CH]C=O)CF + [H]	4.137
C-H	N#CC(O)(CF)C[C]=O + [H]	3.961

NC(=O)c1cccc(C(F)(F)F)c1

bond	radicals formed	bond dissociation enthalpy (eV)
C-N	[NH2] + O=[C]c1cccc(C(F)(F)F)c1	4.286
C-C	N[C]=O + FC(F)(F)c1c[c]ccc1	4.361
C-C	NC(=O)c1c[c]ccc1 + F[C](F)F	4.780
C-F	NC(=O)c1cccc([C](F)F)c1 + [F]	5.174
N-H	[NH]C(=O)c1cccc(C(F)(F)F)c1 + [H]	4.810
C-H	NC(=O)c1[c]ccc(C(F)(F)F)c1 + [H]	4.842
C-H	NC(=O)c1c[c]cc(C(F)(F)F)c1 + [H]	4.922
C-H	NC(=O)c1cc[c]c(C(F)(F)F)c1 + [H]	4.962
C-H	NC(=O)c1[c]c(C(F)(F)F)ccc1 + [H]	4.866

COC(=O)c1c[nH]c(OC)n1

bond	radicals formed	bond dissociation enthalpy (eV)
C-O	[CH3] + COc1nc(C([O])=O)c[nH]1	3.780
C-O	C[O] + COc1nc([C]=O)c[nH]1	4.312
C-C	CO[C]=O + COc1n[c]c[nH]1	4.904
C-O	COC(=O)c1c[nH][c]n1 + C[O]	4.800
C-O	COC(=O)c1c[nH]c([O])n1 + [CH3]	2.528
C-H	[CH2]OC(=O)c1c[nH]c(OC)n1 + [H]	4.285
C-H	COC(=O)c1[c][nH]c(OC)n1 + [H]	5.282
N-H	COC(=O)C1=C[N]C(OC)=N1 + [H]	3.869
C-H	[CH2]Oc1nc(C(=O)OC)c[nH]1 + [H]	4.317

C#CCNC(=O)c1cccc(C#C)c1

bond	radicals formed	bond dissociation enthalpy (eV)
C-C	[C]#C + C#Cc1cccc(C(=O)N[CH2])c1	5.027
C-N	C#C[CH2] + C#Cc1cccc(C([NH])=O)c1	3.530
C-N	C#CC[NH] + C#Cc1cccc([C]=O)c1	4.191
C-C	C#CCN[C]=O + C#Cc1c[c]ccc1	4.404
C-C	C#CCNC(=O)c1c[c]ccc1 + [C]#C	6.057
C-H	[C]#CCNC(=O)c1cccc(C#C)c1 + [H]	5.798
C-H	C#C[CH]NC(=O)c1cccc(C#C)c1 + [H]	3.559
N-H	C#CC[N]C(=O)c1cccc(C#C)c1 + [H]	4.653
C-H	C#CCNC(=O)c1[c]ccc(C#C)c1 + [H]	4.837
C-H	C#CCNC(=O)c1c[c]cc(C#C)c1 + [H]	4.904
C-H	C#CCNC(=O)c1cc[c]c(C#C)c1 + [H]	4.953
C-H	[C]#Cc1cccc(C(=O)NCC#C)c1 + [H]	5.688
C-H	C#CCNC(=O)c1[c]c(C#C)ccc1 + [H]	4.865

C=CCOCC=COC

bond	radicals formed	bond dissociation enthalpy (eV)
C-C	[CH]=C + [CH2]OCC=COC	4.204
C-O	[CH2]C=C + COC=CC[O]	3.088
C-O	C=CC[O] + [CH2]C=COC	3.092
C-C	[CH2]OCC=C + [CH]=COC	4.292
C-O	[CH]=CCOCC=C + C[O]	4.406
C-O	C=CCOCC=C[O] + [CH3]	2.741
C-H	[CH]=CCOCC=COC + [H]	4.827
C-H	C=[C]COCC=COC + [H]	4.729
C-H	C=C[CH]OCC=COC + [H]	3.494
C-H	C=CCO[CH]C=COC + [H]	3.603
C-H	C=CCOC[C]=COC + [H]	4.805
C-H	C=CCOCC=[C]OC + [H]	4.781
C-H	[CH2]OC=CCOCC=C + [H]	4.298

O=Cc1ccnc(C(=O)NC2CCCCC2)n1

bond	radicals formed	bond dissociation enthalpy (eV)
C-C	[CH]=O + O=C(NC1CCCCC1)c1n[c]ccn1	3.974
C-C	O=Cc1ccn[c]n1 + O=[C]NC1CCCCC1	4.232
C-N	O=[C]c1nccc(C=O)n1 + [NH]C1CCCCC1	4.428
C-N	[NH]C(=O)c1nccc(C=O)n1 + [CH]1CCCCC1	4.411
C-H	O=[C]c1ccnc(C(=O)NC2CCCCC2)n1 + [H]	4.082
C-H	O=Cc1[c]cnc(C(=O)NC2CCCCC2)n1 + [H]	5.059
C-H	O=Cc1c[c]nc(C(=O)NC2CCCCC2)n1 + [H]	4.672
N-H	O=Cc1ccnc(C(=O)[N]C2CCCCC2)n1 + [H]	4.829
C-H	O=Cc1ccnc(C(=O)N[C]2CCCCC2)n1 + [H]	4.040
C-H	O=Cc1ccnc(C(=O)NC2[CH]CCCC2)n1 + [H]	4.323
C-H	O=Cc1ccnc(C(=O)NC2C[CH]CCC2)n1 + [H]	4.298
C-H	O=Cc1ccnc(C(=O)NC2CC[CH]CC2)n1 + [H]	4.305